**Reaction energies, calculated (isolated molecules, 298.15 K, from a machine-learned potential, ±0.03 eV)**

reaction	reaction enthalpy (eV)
C=CCCS(C)=O + O (water) = CS(=O)CCCCO	-0.500
C=CCCS(C)=O + C=CC=C (1,3-butadiene) = CS(=O)CCC1CC=CCC1	-1.725
C=CCCS(C)=O + ClCl (chlorine) = C=CCCS(=O)CCl + Cl (hydrogen chloride)	-1.094
C=CCCS(C)=O + Br (hydrogen bromide) = CS(=O)CCCCBr	-0.731
C=CCCS(C)=O + Cl (hydrogen chloride) = CS(=O)CCCCCl	-0.681
C=CCCS(C)=O + C (methane) = C=C (ethylene) + CCCS(C)=O	0.210
C=CCCS(C)=O + C (methane) = C=CC (propene) + CCS(C)=O	0.092
C=CCCS(C)=O + [H][H] (hydrogen) = CCCCS(C)=O	-1.318
COCC=CCN + Br (hydrogen bromide) = COCC(Br)CCN	-0.825
COCC=CCN + ClCl (chlorine) = COCC=CC(N)Cl + Cl (hydrogen chloride)	-1.520
COCC=CCN + Cl (hydrogen chloride) = COCC(Cl)CCN	-0.673
COCC=CCN + Cl (hydrogen chloride) = COCCC(Cl)CN	-0.798
COCC=CCN + C (methane) = C=CCOC + CCN (ethylamine)	0.204
COCC=CCN + C (methane) = C=CCN + CCOC	0.147
COCC=CCN + BrBr (bromine) = COCC(Br)C(Br)CN	-1.295
COCC=CCN + C=CC=C (1,3-butadiene) = COCC1CC=CCC1CN	-1.719
CCc1cnc(P(C)C)cc1S(C)(=O)=O + ClCl (chlorine) = CC(Cl)c1cnc(P(C)C)cc1S(C)(=O)=O + Cl (hydrogen chloride)	-1.266
CCc1cnc(P(C)C)cc1S(C)(=O)=O + ClCl (chlorine) = CCc1cnc(P(C)C)c(Cl)c1S(C)(=O)=O + Cl (hydrogen chloride)	-0.942
CCc1cnc(P(C)C)cc1S(C)(=O)=O + ClCl (chlorine) = CCc1c(S(C)(=O)=O)cc(P(C)C)nc1Cl + Cl (hydrogen chloride)	-1.311
CCc1cnc(P(C)C)cc1S(C)(=O)=O + C (methane) = CC (ethane) + Cc1cnc(P(C)C)cc1S(C)(=O)=O	0.119
CCc1cnc(P(C)C)cc1S(C)(=O)=O + O[N+](=O)[O-] (nitric acid) = CCc1cnc(P(C)C)c([N+](=O)[O-])c1S(C)(=O)=O + O (water)	-0.867
CCc1cnc(P(C)C)cc1S(C)(=O)=O + ClCl (chlorine) = CCc1cnc(P(C)C)cc1S(=O)(=O)CCl + Cl (hydrogen chloride)	-0.983
CCc1cnc(P(C)C)cc1S(C)(=O)=O + O[N+](=O)[O-] (nitric acid) = CCc1c(S(C)(=O)=O)cc(P(C)C)nc1[N+](=O)[O-] + O (water)	-1.115
N#CC(N)CCC(=O)O + ClCl (chlorine) = N#CC(N)CC(Cl)C(=O)O + Cl (hydrogen chloride)	-1.065
N#CC(N)CCC(=O)O + C (methane) = CCCC(=O)O + N#CCN	0.263
N#CC(N)CCC(=O)O + CN (methylamine) = CNC(=O)CCC(N)C#N + O (water)	-0.299
N#CC(N)CCC(=O)O + O (water) = NC(=O)C(N)CCC(=O)O	-0.849
N#CC(N)CCC(=O)O + C (methane) = CC#N (acetonitrile) + NCCCC(=O)O	0.119
N#CC(N)CCC(=O)O + CO (methanol) = COC(=O)CCC(N)C#N + O (water)	-0.216
N#CC(N)CCC(=O)O = CCC(N)C#N + O=C=O (carbon dioxide)	-0.275
N#CC(N)CCC(=O)O + ClCl (chlorine) = N#CC(N)C(Cl)CC(=O)O + Cl (hydrogen chloride)	-1.238
CC(=O)OCC=CCCN + O (water) = CC(=O)O (acetic acid) + NCCC=CCO	0.138
CC(=O)OCC=CCCN + O (water) = CC(=O)OCC(O)CCCN	-0.504
CC(=O)OCC=CCCN + Br (hydrogen bromide) = CC(=O)OCCC(Br)CCN	-0.796
CC(=O)OCC=CCCN + O (water) = CC(=O)OCCC(O)CCN	-0.538
CC(=O)OCC=CCCN + Cl (hydrogen chloride) = CC(=O)OCC(Cl)CCCN	-0.687
CC(=O)OCC=CCCN + [H][H] (hydrogen) = CC(=O)OCCCCCN	-1.200
CC(=O)OCC=CCCN + C (methane) = CC (ethane) + NCCC=CCOC=O	0.450
CC(=O)OCC=CCCN + ClCl (chlorine) = CC(=O)OC(Cl)C=CCCN + Cl (hydrogen chloride)	-1.278
C=CC(N)C(=O)OCN + O (water) = C=CC(N)C(=O)O + NCO	0.182
C=CC(N)C(=O)OCN + Cl (hydrogen chloride) = NCOC(=O)C(N)CCCl	-0.722
C=CC(N)C(=O)OCN + C=CC=C (1,3-butadiene) = NCOC(=O)C(N)C1CC=CCC1	-1.763
C=CC(N)C(=O)OCN + [H][H] (hydrogen) = CCC(N)C(=O)OCN	-1.420
C=CC(N)C(=O)OCN + O (water) = CC(O)C(N)C(=O)OCN	-0.668
C=CC(N)C(=O)OCN + C (methane) = C=CCN + CC(=O)OCN	0.172
C=CC(N)C(=O)OCN + O (water) = NCOC(=O)C(N)CCO	-0.442
C=CC(N)C(=O)OCN + C (methane) = C=CC (propene) + NCOC(=O)CN	0.156